**Isomers, calculated (isolated molecules, 298.15 K, machine-learned potential, ±1 kJ/mol)**

**C7H10N2OS**

isomer	relative enthalpy (kJ/mol)
CO/N=C\CCc1cnsc1	0.0
CO/N=C/CCc1cnsc1	0.6

**C10H14N4OS**

isomer	relative enthalpy (kJ/mol)
NC(=O)[C@@H]1CCC[C@H](/N=N/c2ccns2)C1	0.0
NC(=O)[C@@H]1CCC[C@@H](/N=N/c2ccns2)C1	4.5